Bond dissociation enthalpies, computed (isolated molecules, 298.15 K, from a machine-learned potential, ±2 kJ/mol)

Fc1ccc(N2CC2S)cc1:

bond  radicals formed             bond dissociation enthalpy (kJ/mol)
C-S   Fc1ccc(N2[CH]C2)cc1 + [SH]  332.1
S-H   Fc1ccc(N2CC2[S])cc1 + [H]   352.2
C-N   Fc1cc[c]cc1 + SC1C[N]1      396.4
C-H   Fc1ccc(N2C[C]2S)cc1 + [H]   413.9
C-H   Fc1ccc(N2[CH]C2S)cc1 + [H]  432.5
C-H   Fc1c[c]c(N2CC2S)cc1 + [H]   476.0
C-H   Fc1[c]cc(N2CC2S)cc1 + [H]   481.4
C-F   [F] + SC1CN1c1cc[c]cc1      529.4

N#CC1CN1CF:

bond  radicals formed      bond dissociation enthalpy (kJ/mol)
C-N   N#CC1C[N]1 + [CH2]F  363.9
C-H   N#CC1CN1[CH]F + [H]  420.5
C-H   N#C[C]1CN1CF + [H]   424.1
C-H   N#CC1[CH]N1CF + [H]  449.5
C-F   [CH2]N1CC1C#N + [F]  473.7
C-C   [C]#N + FCN1[CH]C1   518.9